Geometry (computed, gas phase, Å, at the energy minimum):

**CC(C)(C)/C(O)=C\C(=O)CC=O, C9H14O3**

26
CC(C)(C)/C(O)=C\C(=O)CC=O
C -1.8392 0.3189 3.3403
H 0.7358 -2.4672 -1.6276
C 1.9813 -0.0773 -1.0552
C 0.0919 0.1606 1.7954
H -1.2435 1.5965 0.9439
H 0.6412 0.8426 -3.2546
H -1.6892 1.9660 -1.0001
C -0.5270 0.8312 0.6595
H 2.6116 -0.7806 -1.6003
H -0.3082 1.7778 3.1820
H 2.1585 -0.2102 0.0071
O -2.7562 1.0931 3.2071
H -0.9288 -1.9535 -1.3431
C -0.3791 0.6326 -0.6767
C -0.3923 0.6927 3.1493
H -0.6527 -0.3557 -3.2671
C 0.5168 -0.3387 -1.4236
H -2.0285 -0.7404 3.5832
H 2.2715 0.9325 -1.3472
H 0.2208 0.2278 3.9179
H 0.2400 -1.9722 -0.0060
O 0.8937 -0.7561 1.7630
C 0.1101 -1.7733 -1.0653
O -1.1223 1.3846 -1.5175
H 1.0286 -0.8712 -3.4282
C 0.3652 -0.1607 -2.9361

Rotational constants (GHz): 1.642, 0.536, 0.461

**CC(C)(C)/C(O)=C/C(=O)CCF, C9H15FO2**

27
CC(C)(C)/C(O)=C/C(=O)CCF
H -1.1907 -2.6409 -1.6935
H -1.0815 4.4396 0.8155
H -0.6884 2.0164 2.6429
C -0.7246 1.6924 0.5400
H 0.7100 0.2120 1.2372
C -0.4742 2.5806 1.7330
C -0.4990 -2.8170 -0.8730
C 1.5204 -2.0006 0.3450
H 2.2953 -1.2381 0.4218
H -1.4241 0.7641 -1.3487
H -1.0696 -2.8764 0.0542
O -1.5443 2.0416 -0.3236
H 2.0087 -2.9566 0.1583
H 1.0026 -2.0703 1.3015
H 1.8412 -2.5798 -2.2870
C -1.3071 3.8386 1.6931
H -0.0039 -3.7750 -1.0320
O -1.0170 -0.1117 -1.5767
C 1.3253 -1.6348 -2.1170
C 0.0131 0.4570 0.4541
H 0.5878 2.8322 1.7667
H -2.3707 3.6133 1.7011
H 2.0692 -0.8381 -2.0895
H 0.6513 -1.4498 -2.9503
C -0.1638 -0.3914 -0.5994
F -1.0190 4.5978 2.8209
C 0.5530 -1.7050 -0.7947

Rotational constants (GHz): 2.275, 0.362, 0.337